**Vibrations of CC(C)(C)[C@@]12CNCN[C@@H]1CCN[C@H]2Sc1cc[nH]n1, C14H25N5S, computed (gas phase, harmonic)**

Vibrational wavenumbers, cm⁻¹: 19, 44, 56, 112, 135, 150, 167, 198, 212, 237, 238, 256, 274, 286, 289, 319, 334, 352, 361, 376, 386, 400, 413, 433, 453, 468, 479, 487, 515, 539, 565, 572, 645, 646, 685, 692, 718, 735, 762, 798, 834, 866, 884, 904, 915, 938, 942, 943, 947, 963, 964, 969, 979, 1018, 1026, 1050, 1057, 1071, 1084, 1098, 1099, 1118, 1145, 1156, 1169, 1183, 1193, 1201, 1236, 1238, 1242, 1244, 1249, 1260, 1270, 1290, 1312, 1319, 1340, 1357, 1371, 1384, 1396, 1400, 1403, 1419, 1427, 1431, 1433, 1478, 1483, 1485, 1494, 1495, 1497, 1499, 1504, 1513, 1515, 1518, 1526, 1536, 1548, 1551, 2893, 2984, 3022, 3029, 3032, 3036, 3039, 3058, 3062, 3063, 3081, 3094, 3100, 3103, 3108, 3117, 3134, 3142, 3169, 3264, 3282, 3519, 3538, 3541, 3694
Zero-point energy: 249.2 kcal/mol
Entropy at 298.15 K (vibrations below 60 cm^-1 counted as 60): 568.3 J/(mol K)
Rotational constants (GHz): 0.635, 0.218, 0.195